Calculated positions (Å), relaxed molecules. Atoms in no particular order

18
C5H9BrN2O
C -0.184 -1.234 -0.045
O -0.609 -1.327 1.074
N 0.695 1.115 0.213
C 0.567 -0.042 -0.625
C 1.531 0.907 1.385
H -1.191 1.137 1.221
H 2.488 0.491 1.073
H 1.719 1.872 1.853
H -1.329 -3.281 -2.433
C -1.246 -2.459 -1.736
H -0.386 2.703 1.007
H 1.557 -0.405 -0.912
C -0.578 1.737 0.542
Br -2.751 -1.276 -1.854
N -0.278 -2.319 -0.961
H -1.140 1.909 -0.376
H 0.054 0.230 -1.552
H 1.080 0.240 2.127

Bonds of each atom but hydrogen, with their lengths:
C1: O2 1.201, C4 1.524, N15 1.423
O2: C1 1.201
N3: C4 1.434, C5 1.455, C13 1.455
C4: C1 1.524, N3 1.434, H12 1.093, H17 1.094
C5: N3 1.455, H7 1.089, H8 1.089, H18 1.095
C10: H9 1.081, Br14 1.918, N15 1.248
C13: N3 1.455, H6 1.094, H11 1.089, H16 1.090
Br14: C10 1.918
N15: C1 1.423, C10 1.248

Double bonds: C1=O2, C10=N15

N15=C10 Z: C1 and Br14 on the same side

SMILES: CN(C)CC(=O)/N=C\Br

Atoms in the order of the SMILES: C13, N3, C5, C4, C1, O2, N15, C10, Br14


16
C7H5F3O
C -0.568 -0.261 0.485
H 0.304 -3.237 2.558
C 0.058 -2.387 1.971
C -2.096 -0.178 0.442
F 2.067 1.360 0.385
F 2.304 2.312 -1.533
C 1.429 1.675 -0.753
H -0.225 0.645 0.992
H 1.232 0.324 -2.457
F 0.476 2.560 -0.420
C 0.874 0.473 -1.450
C -0.200 -1.415 1.307
O -2.727 -0.133 -0.579
H -2.581 -0.168 1.431
C 0.002 -0.366 -0.899
H -0.349 -1.205 -1.483

Bonds of each atom but hydrogen, with their lengths:
C1: C4 1.531, H8 1.093, C12 1.464, C15 1.500
C3: H2 1.062, C12 1.205
C4: C1 1.531, O13 1.201, H14 1.102
F5: C7 1.342
F6: C7 1.334
C7: F5 1.342, F6 1.334, F10 1.343, C11 1.496
F10: C7 1.343
C11: C7 1.496, H9 1.079, C15 1.330
C12: C1 1.464, C3 1.205
O13: C4 1.201
C15: C1 1.500, C11 1.330, H16 1.081

Double bonds: C4=O13, C11=C15
Triple bond: C3#C12

C1 [C@H]: H8, C4, C15 anticlockwise seen from C12
C15=C11 Z: C1 and C7 on the same side

SMILES: C#C[C@H](C=O)/C=C\C(F)(F)F

Atoms in the order of the SMILES: C3, C12, C1, C4, O13, C15, C11, C7, F6, F10, F5


27
C13H12OS
C -2.115 -0.516 -3.002
C -1.492 -0.597 -0.297
H 1.222 1.142 -1.500
C 4.323 2.159 0.565
C -2.689 -1.138 -0.746
H 2.977 0.243 2.845
H -3.932 -1.522 -2.462
H 5.231 1.770 2.500
H 4.951 2.816 -0.008
C -3.179 -1.676 1.934
H -1.255 -0.603 0.756
H -3.896 -2.113 2.624
O 3.174 1.761 -0.042
C 2.523 0.945 0.836
H -0.228 0.483 -3.250
C 4.425 1.621 1.805
C 1.263 0.372 0.441
H -3.050 -0.623 2.175
C -2.999 -1.101 -2.113
C 0.693 0.547 -0.763
H -2.232 -2.205 2.025
C -0.586 -0.015 -1.197
H -2.360 -0.482 -4.055
H 0.790 -0.241 1.197
S -3.892 -1.884 0.300
C 3.251 0.828 1.984
C -0.917 0.029 -2.551

Bonds of each atom but hydrogen, with their lengths:
C1: C19 1.383, H23 1.082, C27 1.391
C2: C5 1.388, H11 1.079, C22 1.403
C4: H9 1.074, O13 1.359, C16 1.356
C5: C2 1.388, C19 1.402, S25 1.760
C10: H12 1.087, H18 1.088, H21 1.089, S25 1.795
O13: C4 1.359, C14 1.364
C14: O13 1.364, C17 1.439, C26 1.364
C16: C4 1.356, H8 1.075, C26 1.428
C17: C14 1.439, C20 1.344, H24 1.082
C19: C1 1.383, C5 1.402, H7 1.081
C20: H3 1.085, C17 1.344, C22 1.463
C22: C2 1.403, C20 1.463, C27 1.395
S25: C5 1.760, C10 1.795
C26: H6 1.076, C14 1.364, C16 1.428
C27: C1 1.391, H15 1.081, C22 1.395

Double bond: C17=C20
Aromatic bonds: C1:C19, C1:C27, C2:C5, C2:C22, C4:O13, C4:C16, C5:C19, O13:C14, C14:C26, C16:C26, C22:C27

C20=C17 E: C22 and C14 on opposite sides

SMILES: CSc1cccc(/C=C/c2ccco2)c1

Atoms in the order of the SMILES: C10, S25, C5, C19, C1, C27, C22, C20, C17, C14, C26, C16, C4, O13, C2


30
C13H14NOP
H 2.717 -2.519 0.457
H -0.580 -1.742 2.073
H 1.107 0.278 -1.693
H 2.038 2.572 -1.589
H 1.733 -0.166 2.520
H -3.853 -1.354 -2.723
C 1.968 1.969 -0.695
H -4.269 -1.361 -0.998
C 1.799 0.431 1.620
O 1.526 -3.107 1.964
H -3.243 0.970 -0.501
C 0.760 -1.488 0.346
H -2.662 -1.335 0.966
P -1.889 -0.889 -1.384
C 1.360 -0.096 0.403
N 3.359 4.893 0.639
H -1.582 1.469 -0.880
H 2.654 2.125 2.627
C -1.747 -1.303 0.381
C 1.453 0.681 -0.750
H -2.748 1.232 -2.187
C -3.518 -1.658 -1.731
C 2.399 2.488 0.525
C -2.424 0.864 -1.213
H -3.420 -2.741 -1.723
C -0.588 -1.531 1.010
C 1.742 -2.459 0.972
H 0.663 -1.759 -0.709
C 2.930 3.819 0.589
C 2.315 1.716 1.686

Bonds of each atom but hydrogen, with their lengths:
C7: H4 1.081, C20 1.388, C23 1.394
C9: H5 1.082, C15 1.397, C30 1.386
O10: C27 1.204
C12: C15 1.517, C26 1.503, C27 1.516, H28 1.094
P14: C19 1.818, C22 1.835, C24 1.841
C15: C9 1.397, C12 1.517, C20 1.393
N16: C29 1.158
C19: H13 1.086, P14 1.818, C26 1.338
C20: H3 1.082, C7 1.388, C15 1.393
C22: H6 1.090, H8 1.091, P14 1.835, H25 1.087
C23: C7 1.394, C29 1.434, C30 1.397
C24: H11 1.090, P14 1.841, H17 1.089, H21 1.090
C26: H2 1.084, C12 1.503, C19 1.338
C27: H1 1.104, O10 1.204, C12 1.516
C29: N16 1.158, C23 1.434
C30: C9 1.386, H18 1.081, C23 1.397

Double bonds: O10=C27, C19=C26
Triple bond: N16#C29
Aromatic bonds: C7:C20, C7:C23, C9:C15, C9:C30, C15:C20, C23:C30

C12 [C@H]: H28, C27, C15 anticlockwise seen from C26
C19=C26 Z: P14 and C12 on the same side

SMILES: CP(C)/C=C\[C@H](C=O)c1ccc(C#N)cc1

Atoms in the order of the SMILES: C24, P14, C22, C19, C26, C12, C27, O10, C15, C9, C30, C23, C29, N16, C7, C20


27
C12H13NO
H -1.799 -3.857 -2.403
H -1.593 -2.620 1.147
C -0.664 -2.474 0.590
C -0.020 1.868 -0.749
O -0.872 -1.637 -1.642
H 2.175 -1.079 1.020
C 1.181 3.156 0.848
C 0.998 4.259 0.021
H -0.014 -3.314 0.850
C -1.486 -3.921 -1.367
N 0.348 4.216 -1.143
H 1.394 5.225 0.307
H -1.351 0.186 2.117
C 0.830 0.701 1.319
C 1.310 -0.592 0.568
C -0.995 -2.579 -0.893
H -0.686 -4.655 -1.269
H 1.425 0.940 2.201
C -0.146 3.025 -1.505
H -0.447 0.938 -1.103
H 1.481 -0.451 -0.498
H -2.313 -4.264 -0.745
C 0.665 1.923 0.465
C -0.036 -1.176 0.937
H 1.722 3.262 1.779
C -0.440 -0.084 1.599
H -0.669 2.999 -2.451

Bonds of each atom but hydrogen, with their lengths:
C3: H2 1.093, H9 1.093, C16 1.523, C24 1.483
C4: C19 1.388, H20 1.083, C23 1.395
O5: C16 1.210
C7: C8 1.391, C23 1.390, H25 1.082
C8: C7 1.391, N11 1.334, H12 1.082
C10: H1 1.084, C16 1.506, H17 1.090, H22 1.090
N11: C8 1.334, C19 1.339
C14: C15 1.570, H18 1.090, C23 1.500, C26 1.519
C15: H6 1.091, C14 1.570, H21 1.089, C24 1.513
C16: C3 1.523, O5 1.210, C10 1.506
C19: C4 1.388, N11 1.339, H27 1.081
C23: C4 1.395, C7 1.390, C14 1.500
C24: C3 1.483, C15 1.513, C26 1.339
C26: H13 1.082, C14 1.519, C24 1.339

Double bonds: O5=C16, C24=C26
Aromatic bonds: C4:C19, C4:C23, C7:C8, C7:C23, C8:N11, N11:C19

C14 [C@H]: H18, C23, C15 anticlockwise seen from C26

SMILES: CC(=O)CC1=C[C@H](c2ccncc2)C1

Atoms in the order of the SMILES: C10, C16, O5, C3, C24, C26, C14, C23, C4, C19, N11, C8, C7, C15


29
C12H12FNO3
N -2.961 0.326 1.038
O -2.723 -1.739 0.094
C 2.964 1.035 -0.518
H 1.677 -2.061 -0.965
C -3.437 -0.825 0.433
H -3.623 1.043 1.284
C -4.935 -0.833 0.268
C 3.075 0.380 -2.806
C 3.321 1.328 -1.829
H 2.728 -0.178 1.930
H -5.205 -1.621 -0.426
O -1.594 1.823 1.945
C 2.373 -0.185 -0.192
H 3.136 1.767 0.260
H -0.611 1.958 2.141
C 2.141 -1.113 -1.204
C 0.720 0.368 1.551
H -0.657 -1.095 0.667
F 3.414 0.657 -4.076
H 1.717 -1.519 1.351
H 3.779 2.269 -2.097
C 1.943 -0.460 1.229
H -5.303 0.125 -0.097
H -5.402 -1.033 1.232
C 2.493 -0.840 -2.521
C -0.556 -0.139 1.147
C -1.659 0.638 1.368
O 0.867 1.475 2.106
H 2.319 -1.550 -3.315

Bonds of each atom but hydrogen, with their lengths:
N1: C5 1.385, H6 1.006, C27 1.379
O2: C5 1.208
C3: C9 1.390, C13 1.394, H14 1.082
C5: N1 1.385, O2 1.208, C7 1.507
C7: C5 1.507, H11 1.084, H23 1.089, H24 1.090
C8: C9 1.383, F19 1.343, C25 1.381
C9: C3 1.390, C8 1.383, H21 1.080
O12: H15 1.011, C27 1.320
C13: C3 1.394, C16 1.393, C22 1.510
C16: H4 1.082, C13 1.393, C25 1.390
C17: C22 1.512, C26 1.431, O28 1.247
F19: C8 1.343
C22: H10 1.090, C13 1.510, C17 1.512, H20 1.090
C25: C8 1.381, C16 1.390, H29 1.079
C26: C17 1.431, H18 1.074, C27 1.367
C27: N1 1.379, O12 1.320, C26 1.367
O28: C17 1.247

Double bonds: O2=C5, C17=O28, C26=C27
Aromatic bonds: C3:C9, C3:C13, C8:C9, C8:C25, C13:C16, C16:C25

C27=C26 Z: O12 and C17 on the same side

SMILES: CC(=O)N/C(O)=C/C(=O)Cc1ccc(F)cc1

Atoms in the order of the SMILES: C7, C5, O2, N1, C27, O12, C26, C17, O28, C22, C13, C3, C9, C8, F19, C25, C16


18
C6H10O2
H -2.820 -1.283 0.232
H -2.313 -0.484 -1.239
H -3.548 1.068 0.376
O 1.537 1.183 1.178
H 2.113 1.361 -0.806
O -1.678 1.569 0.895
C -2.479 0.799 0.419
H 2.366 -1.089 -1.161
C -0.693 -0.894 0.113
H -0.458 -1.245 1.113
H 0.597 1.248 0.974
C -2.116 -0.547 -0.165
C 1.745 -0.718 -0.344
C 0.306 -0.657 -0.738
H 1.874 -1.379 0.513
C 2.219 0.684 0.049
H 3.272 0.654 0.320
H 0.075 -0.269 -1.726

Bonds of each atom but hydrogen, with their lengths:
O4: H11 0.964, C16 1.410
O6: C7 1.209
C7: H3 1.103, O6 1.209, C12 1.511
C9: H10 1.086, C12 1.491, C14 1.334
C12: H1 1.093, H2 1.094, C7 1.511, C9 1.491
C13: H8 1.091, C14 1.493, H15 1.090, C16 1.531
C14: C9 1.334, C13 1.493, H18 1.086
C16: O4 1.410, H5 1.096, C13 1.531, H17 1.088

Double bonds: O6=C7, C9=C14

C9=C14 E: C12 and C13 on opposite sides

SMILES: O=CC/C=C/CCO

Atoms in the order of the SMILES: O6, C7, C12, C9, C14, C13, C16, O4


24
C9H13NO
C 1.183 -0.322 -1.294
C -3.367 -0.802 0.997
C 0.521 1.506 -2.815
H -3.716 -1.439 1.808
H -0.029 1.293 -0.675
H 2.483 -1.227 2.139
H -0.328 -1.814 3.216
H 1.033 0.560 1.087
O 1.329 -1.044 -0.152
H -0.501 1.694 -3.145
C -0.710 -0.599 1.025
C 0.751 -0.498 1.034
H 0.972 0.847 -3.559
H -3.699 -1.236 0.056
N 1.230 2.789 -2.858
H 1.291 -2.298 3.976
H 0.769 3.456 -2.252
C 0.751 -1.810 3.178
C -1.912 -0.689 1.018
C 1.401 -1.223 2.179
H 2.162 2.667 -2.483
C 0.519 0.821 -1.480
H -3.832 0.175 1.106
H 1.704 -0.810 -2.107

Bonds of each atom but hydrogen, with their lengths:
C1: O9 1.359, C22 1.335, H24 1.082
C2: H4 1.089, H14 1.088, C19 1.460, H23 1.087
C3: H10 1.090, H13 1.091, N15 1.466, C22 1.500
O9: C1 1.359, C12 1.428
C11: C12 1.465, C19 1.205
C12: H8 1.096, O9 1.428, C11 1.465, C20 1.503
N15: C3 1.466, H17 1.012, H21 1.012
C18: H7 1.080, H16 1.080, C20 1.329
C19: C2 1.460, C11 1.205
C20: H6 1.083, C12 1.503, C18 1.329
C22: C1 1.335, C3 1.500, H5 1.082

Double bonds: C1=C22, C18=C20
Triple bond: C11#C19

C12 [C@H]: H8, C11, O9 anticlockwise seen from C20
C1=C22 E: O9 and C3 on opposite sides

SMILES: C=C[C@H](C#CC)O/C=C/CN

Atoms in the order of the SMILES: C18, C20, C12, C11, C19, C2, O9, C1, C22, C3, N15